## Calculated electron affinities of radicals (gas phase, 298.15 K, machine-learned potential, ±0.02 eV)

radical: anion; electron affinity (eV)
- C=Cc1ccc(C[NH])nc1: C=Cc1ccc(C[NH-])nc1; 1.151
- COc1cccc(OCC[NH])c1: COc1cccc(OCC[NH-])c1; 1.310